One bond to hydrogen stretched or pressed: calculated positions (bohr) and forces (hartree/bohr, ±0.00018); atoms in the order of the SMILES, hydrogens last

molecule                             bond     relaxed length (bohr)  length (bohr)  force on H, away from its neighbour (hartree/bohr)  energy above the relaxed shape (hartree)
C=C/C=C\C=C\[Si](C)(C)C              C9–H22   2.060                  2.267          -0.0514                                             0.0059
Cc1ccc([C@@H](C=O)Cc2ccc(Cl)cc2)cc1  C18–H33  2.043                  2.250          -0.0539                                             0.0061

C=C/C=C\C=C\[Si](C)(C)C

atom  x (bohr)  y (bohr)  z (bohr)  Fx (hartree/bohr)  Fy (hartree/bohr)  Fz (hartree/bohr)
C1    0.096     -6.891    -6.430    0.0001             -0.0005            -0.0007
C2    0.000     -5.230    -4.522    -0.0001            0.0005             0.0005
C3    -0.579    -5.961    -1.945    0.0001             -0.0005            -0.0001
C4    -0.701    -4.407    0.075     -0.0001            -0.0004            0.0002
C5    -0.281    -1.700    0.067     0.0001             0.0005             0.0002
C6    -0.419    -0.240    2.151     0.0000             -0.0001            0.0000
Si7   0.121     3.247     2.132     -0.0019            -0.0009            0.0013
C8    -0.280    4.465     5.419     0.0000             -0.0004            -0.0003
C9    -2.211    4.785     -0.029    -0.0428            -0.0086            0.0143
C10   3.386     3.922     0.973     -0.0001            0.0005             -0.0008
H11   -0.261    -8.880    -6.116    0.0000             0.0001             0.0000
H12   0.531     -6.301    -8.335    0.0000             -0.0001            0.0003
H13   0.369     -3.257    -4.912    0.0000             0.0000             0.0000
H14   -0.939    -7.957    -1.647    0.0000             0.0003             0.0000
H15   -1.153    -5.227    1.897     0.0000             0.0001             0.0000
H16   0.170     -0.827    -1.734    0.0000             0.0001             -0.0001
H17   -0.876    -1.200    3.914     0.0001             0.0002             -0.0002
H18   -2.179    4.083     6.127     0.0001             0.0000             -0.0002
H19   1.064     3.578     6.707     0.0001             0.0000             0.0001
H20   0.023     6.502     5.497     0.0000             0.0002             0.0001
H21   -2.026    4.055     -1.949    -0.0019            -0.0004            0.0003
H22   -4.338    4.397     0.652     0.0481             0.0090             -0.0156
H23   -1.920    6.824     -0.100    -0.0019            0.0004             0.0004
H24   3.656     3.182     -0.933    0.0000             0.0000             0.0000
H25   3.750     5.952     0.918     0.0001             -0.0001            0.0000
H26   4.804     3.049     2.186     0.0000             -0.0001            0.0003

Cc1ccc([C@@H](C=O)Cc2ccc(Cl)cc2)cc1

atom  x (bohr)  y (bohr)  z (bohr)  Fx (hartree/bohr)  Fy (hartree/bohr)  Fz (hartree/bohr)
C1    4.336     4.764     5.314     -0.0003            0.0003             0.0004
C2    2.331     3.092     4.197     0.0033             -0.0006            0.0012
C3    -0.043    4.065     3.584     -0.0006            -0.0011            -0.0006
C4    -1.888    2.542     2.507     -0.0001            -0.0003            -0.0001
C5    -1.412    -0.007    2.016     -0.0003            0.0011             0.0004
C6    -3.400    -1.618    0.747     0.0004             -0.0005            0.0000
C7    -5.865    -1.343    2.166     0.0002             0.0001             0.0000
O8    -7.801    -0.561    1.251     -0.0002            0.0000             -0.0001
C9    -3.705    -0.998    -2.068    -0.0003            0.0004             0.0000
C10   -1.327    -1.555    -3.515    0.0005             0.0000             -0.0002
C11   -0.879    -3.972    -4.463    -0.0002            -0.0005            -0.0002
C12   1.357     -4.559    -5.710    -0.0005            0.0000             0.0002
C13   3.173     -2.691    -6.009    0.0000             0.0001             0.0000
Cl14  5.968     -3.395    -7.563    0.0001             0.0000             0.0000
C15   2.779     -0.266    -5.091    0.0002             0.0002             0.0000
C16   0.533     0.283     -3.847    -0.0004            0.0005             0.0004
C17   0.947     -0.986    2.640     0.0018             -0.0014            0.0003
C18   2.794     0.546     3.715     0.0438             -0.0193            0.0109
H19   5.194     5.947     3.862     0.0001             0.0001             -0.0002
H20   3.545     6.014     6.746     0.0001             -0.0002            -0.0002
H21   5.831     3.651     6.183     -0.0003            -0.0001            -0.0002
H22   -0.453    6.032     3.960     0.0002             0.0003             0.0001
H23   -3.715    3.342     2.042     0.0002             0.0000             0.0000
H24   -2.829    -3.599    0.951     -0.0001            0.0003             0.0000
H25   -5.779    -1.889    4.179     -0.0001            0.0000             0.0001
H26   -5.278    -2.096    -2.821    0.0001             0.0001             0.0001
H27   -4.219    0.989     -2.259    0.0001             -0.0004            0.0001
H28   -2.307    -5.423    -4.239    0.0003             0.0002             0.0000
H29   1.690     -6.432    -6.449    0.0001             -0.0001            -0.0001
H30   4.215     1.162     -5.346    -0.0001            -0.0001            0.0000
H31   0.229     2.167     -3.110    0.0001             -0.0004            -0.0003
H32   1.354     -2.954    2.260     -0.0001            0.0000             0.0000
H33   4.803     -0.331    4.223     -0.0481            0.0211             -0.0121